Computed conformers (isolated molecules, atoms numbered as in the SMILES, hydrogens last, from a machine-learned potential, ±0.004 eV)

**C=C(C)/C=C/C=C/C=C\C(C)C**

| conformer | shape | energy above the lowest (eV) |
| --- | --- | --- |
| 1 | C1-C2-C4-C5 -180°; C4-C5-C6-C7 -180°; C6-C7-C8-C9 180°; C8-C9-C10-C11 -119° | 0.000 |
| 2 | C1-C2-C4-C5 180°; C4-C5-C6-C7 180°; C6-C7-C8-C9 179°; C8-C9-C10-C11 63° | 0.127 |
| 3 | C1-C2-C4-C5 180°; C4-C5-C6-C7 -179°; C6-C7-C8-C9 38°; C8-C9-C10-C11 -106° | 0.136 |
| 4 | C1-C2-C4-C5 33°; C4-C5-C6-C7 -178°; C6-C7-C8-C9 -178°; C8-C9-C10-C11 -120° | 0.137 |
| 5 | C1-C2-C4-C5 -179°; C4-C5-C6-C7 23°; C6-C7-C8-C9 -180°; C8-C9-C10-C11 117° | 0.140 |

**C=C(C)/C=C/C=C\C=C/C(C)C**

| conformer | shape | energy above the lowest (eV) |
| --- | --- | --- |
| 1 | C1-C2-C4-C5 -180°; C4-C5-C6-C7 -179°; C6-C7-C8-C9 180°; C8-C9-C10-C11 119° | 0.000 |
| 2 | C1-C2-C4-C5 179°; C4-C5-C6-C7 -179°; C6-C7-C8-C9 57°; C8-C9-C10-C11 108° | 0.100 |
| 3 | C1-C2-C4-C5 180°; C4-C5-C6-C7 -180°; C6-C7-C8-C9 -180°; C8-C9-C10-C11 64° | 0.132 |
| 4 | C1-C2-C4-C5 33°; C4-C5-C6-C7 -179°; C6-C7-C8-C9 -180°; C8-C9-C10-C11 -113° | 0.138 |